# Geometry, computed (gas phase, Å, at the energy minimum)

## CO[C@H]1C[C@H](S)[C@@]1(Cl)NCN1CC[C@H]1C(F)(F)F, C10H16ClF3N2OS

Rotational constants (GHz): 0.553, 0.159, 0.152

34
CO[C@H]1C[C@H](S)[C@@]1(Cl)NCN1CC[C@H]1C(F)(F)F C10H16ClF3N2OS
N 0.2868 -0.0978 -0.4798
H 3.2797 0.9361 -1.4905
H -4.2250 -0.3007 1.2775
H 4.4741 -0.1151 0.5128
F -2.7252 -3.4253 -0.6419
O 1.4684 1.6099 -2.1873
C 1.6957 -0.1025 -0.4456
H -0.3306 -2.1276 -0.3681
H 3.0203 2.5326 -3.2039
S 3.7346 -0.1462 1.6273
C 2.0310 2.7555 -2.7952
H 1.3661 3.0502 -3.6005
C -2.0855 0.2069 1.3593
H -2.1028 -2.4682 1.7147
C -3.3160 -0.6212 1.7771
F -4.2428 -1.8991 -0.6908
H 1.3484 2.4190 0.3651
H 0.1181 -1.3501 1.1591
H 3.1380 2.4748 0.4496
C -2.6351 -1.7868 1.0410
N -1.7671 -0.8282 0.3535
C -0.3822 -1.1891 0.1910
H 2.1182 3.5768 -2.0798
C -3.4829 -2.6292 0.1232
F -4.3006 -3.4158 0.8378
H -0.0620 0.0389 -1.4200
Cl 2.4352 -1.6680 -1.0166
C 2.2112 0.4772 0.9121
C 2.2604 1.1357 -1.1463
H 1.4736 0.3932 1.7063
H -3.4943 -0.7539 2.8380
H -2.2492 1.2004 0.9521
H -1.3303 0.2545 2.1525
C 2.2717 1.8631 0.2164

## CO[C@H]1C[C@H](SCS(N)(=O)=O)C[C@@H]1Br, C7H14BrNO3S2

Rotational constants (GHz): 0.674, 0.224, 0.195

28
CO[C@H]1C[C@H](SCS(N)(=O)=O)C[C@@H]1Br C7H14BrNO3S2
C -1.5731 0.6267 -1.1279
Br -0.9870 0.8047 -2.9880
O -1.9304 1.9265 0.8625
H 0.5908 0.1646 1.2202
H 3.8525 -1.3044 0.4484
O 2.9124 -3.5732 1.6595
S 2.0752 -2.8046 0.7983
H 3.1315 -3.7581 -0.9151
H -1.5558 2.8191 -0.9654
C 0.4894 0.3479 0.1535
N 2.1913 -3.4720 -0.6848
C -3.2933 2.2899 0.7750
H -3.6846 2.2961 1.7876
S 2.0820 -0.1290 -0.5900
C -0.7444 -0.4113 -0.3880
H -2.6288 0.3891 -1.1943
H 1.7458 -2.9222 -1.4068
H -1.3267 -0.7846 0.4532
O 0.6862 -2.6228 1.0665
H -0.4838 -1.2628 -1.0076
H 0.7624 2.1661 -1.0133
C 0.2214 1.8419 -0.1253
H 0.5143 2.4775 0.7066
C 2.7964 -1.1742 0.6788
C -1.2717 1.9336 -0.3906
H -3.4006 3.2867 0.3390
H 2.7001 -0.7319 1.6702
H -3.8715 1.5809 0.1779

## CO[C@H]1C[C@@H](SCS(N)(=O)=O)C[C@H]1Br, C7H14BrNO3S2

Rotational constants (GHz): 0.971, 0.185, 0.171

28
CO[C@H]1C[C@@H](SCS(N)(=O)=O)C[C@H]1Br C7H14BrNO3S2
H 3.5458 1.3663 -1.7760
H 0.2734 -1.8926 -0.7453
H 0.9626 0.6962 0.6390
C -1.9177 -0.7960 0.5740
H -3.0525 -3.1170 1.5135
C -0.7990 -1.7153 1.0781
S 0.7222 0.5546 -1.7108
O 2.3893 2.4861 0.3824
H -0.6051 -1.3985 2.1162
H -0.0339 2.7632 -1.0657
H 3.6089 2.7711 -2.7204
H 1.3367 -1.6411 0.6427
O 2.2853 4.4104 -1.1964
C -1.1949 0.5290 0.3693
H -1.6863 1.1504 -0.3760
H -1.1996 1.0755 1.3151
S 2.2864 3.0076 -0.9418
C -2.0940 -3.4937 1.8782
H -1.9363 -3.1477 2.9043
N 3.5214 2.3764 -1.7958
C 0.2645 0.1641 -0.0002
Br -2.6501 -1.4707 -1.1043
C 0.7849 2.3462 -1.6526
C 0.3871 -1.3555 0.1981
H -2.7711 -0.7256 1.2397
H -2.1132 -4.5790 1.8650
O -1.0305 -3.0903 1.0400
H 0.7157 2.7259 -2.6703

## CO[C@H]1C[C@H]([N+](=O)[O-])[C@@H]1SC, C6H11NO3S

Rotational constants (GHz): 1.264, 0.821, 0.583

22
CO[C@H]1C[C@H]([N+](=O)[O-])[C@@H]1SC C6H11NO3S
O 0.3701 -2.2172 -0.7924
H 0.8010 0.5801 2.1838
H 0.5699 -1.1347 -2.5559
H 1.7444 2.5796 -0.8625
H -0.8849 -2.1475 -2.4413
H 0.6050 3.0583 0.4317
C 0.1771 -2.0860 -2.1901
H 1.3975 0.0946 -0.1501
O -2.2800 0.3557 1.6597
S -0.3720 1.4382 -1.0584
H 0.3900 3.6657 -1.2178
H 0.7820 -1.8617 1.6838
C 0.3194 0.1761 -0.0034
C -0.3123 -1.2395 -0.0740
H -1.3638 -1.1830 -0.3723
N -1.2095 0.9111 1.8426
C 0.7094 2.8141 -0.6224
O -1.0685 2.0674 2.2130
C 0.0414 0.1644 1.5337
H 0.7091 -2.9055 -2.6627
C -0.1505 -1.3539 1.4458
H -0.9749 -1.7762 2.0092

## CO[C@H]1C[C@@H]([N+](=O)[O-])CCC[C@H]1C=O, C9H15NO4

Rotational constants (GHz): 1.069, 0.446, 0.355

29
CO[C@H]1C[C@@H]([N+](=O)[O-])CCC[C@H]1C=O C9H15NO4
O -0.1185 -0.4839 2.1591
H 0.6096 -1.5302 0.0253
H 2.0845 -0.6507 0.3655
H -1.0553 2.0684 2.4683
H -1.4864 1.2560 -2.1037
H 0.5132 -1.4338 3.8213
C -0.9720 0.9805 0.5376
C 1.0367 0.0341 -1.3767
C -1.4868 0.2003 -1.8177
O 2.9531 0.3872 -2.6673
H 1.1380 1.1178 -1.3891
C 0.9513 -0.9792 2.9383
H 0.0468 -0.1949 -3.2612
H -2.2631 -0.2778 -2.4162
O 2.4944 -1.6469 -2.0699
H -0.6608 1.8594 -0.0432
O -2.8995 1.5391 1.8816
C -1.7054 1.5650 1.7300
N 2.2707 -0.4465 -2.0923
H -1.8103 -0.9327 0.0081
C 1.0516 -0.5337 0.0384
H 0.9661 1.1017 1.4421
C -0.1543 -0.4282 -2.2139
H 1.6181 -0.1670 3.2439
H -0.2088 -1.5147 -2.1285
C -1.8549 0.1013 -0.3404
C 0.2963 0.3152 1.0652
H -2.8859 0.4268 -0.2067
H 1.5318 -1.7325 2.4020

## CO[C@H]1C[C@@H]([N+](=O)[O-])CCC[C@@H]1C=O, C9H15NO4

Rotational constants (GHz): 1.027, 0.474, 0.375

29
CO[C@H]1C[C@@H]([N+](=O)[O-])CCC[C@@H]1C=O C9H15NO4
H 1.3349 2.0556 0.2834
C 0.5616 -1.9946 0.7987
O 1.2525 -2.9339 -1.8441
C 0.4705 -0.9160 1.8758
H 0.8414 -1.3535 2.8027
O -0.8586 -3.4307 -1.8182
C 0.2882 -0.3345 -1.1621
H -1.2240 -1.6415 -0.3642
H -1.6329 2.8525 -2.6636
C -1.6285 1.9713 -2.0294
C 0.5786 1.3929 0.7151
C 1.3033 0.3266 1.5510
O -1.4558 2.2685 1.6806
H 1.3739 -0.2843 -1.2427
H 2.2139 0.0188 1.0351
C -0.1440 -1.6365 -0.5005
O -0.4116 1.9849 -1.3121
H 0.3372 2.8428 2.3722
H 1.6120 -2.1874 0.5736
N 0.1026 -2.7619 -1.4693
H -1.7204 1.0829 -2.6610
H -0.1100 -0.3217 -2.1778
H -0.5714 -0.6423 2.0635
H -2.4782 2.0109 -1.3437
C -0.2501 2.2438 1.6516
H 0.1320 -2.9256 1.1726
H 1.6329 0.7978 2.4802
H -1.2709 0.6329 -0.0364
C -0.2789 0.8820 -0.4308